Calculated reaction enthalpies from bond strengths (isolated molecules, 298.15 K, bond dissociation enthalpies in kJ/mol, from a machine-learned potential, ±2 kJ/mol)

O=C(O)CC(=O)Nc1ccccc1 + [H][H] (hydrogen) → NC(=O)CC(=O)O + c1ccccc1 (benzene); broken N-C in O=C(O)CC(=O)Nc1ccccc1 471.6, H-H in [H][H] (hydrogen) 435.4; formed N-H in NC(=O)CC(=O)O 479.4, C-H in c1ccccc1 (benzene) 471.0; ΔH 907.0 - 950.4 = -43.4 kJ/mol

COC(=O)C(C)CCN + N (ammonia) → COC(=O)C(C)CN + CN (methylamine); broken C-C in COC(=O)C(C)CCN 350.2, N-H in N (ammonia) 448.6; formed C-N in COC(=O)C(C)CN 365.6, C-H in CN (methylamine) 387.8; ΔH 798.8 - 753.4 = 45.4 kJ/mol

CC(C)C(N)C(=O)OCO + [H][H] (hydrogen) → CC(C)CN + O=COCO; broken C-C in CC(C)C(N)C(=O)OCO 367.8, H-H in [H][H] (hydrogen) 435.4; formed C-H in CC(C)CN 386.3, C-H in O=COCO 417.2; ΔH 803.2 - 803.5 = -0.3 kJ/mol